Enthalpies of homolysis (computed, isolated molecules, 298.15 K, ±0.02 eV)

CN(CP(C)C)C(=O)CCc1ccccc1:

bond: radicals formed | enthalpy of homolysis (eV)
C-P: [CH2]N(C)C(=O)CCc1ccccc1 + C[P]C | 2.844
C-P: C[P]CN(C)C(=O)CCc1ccccc1 + methyl radical, [CH3] | 3.266
C-C: [CH2]C(=O)N(C)CP(C)C + benzyl radical, [CH2]c1ccccc1 | 3.279
C-N: methyl radical, [CH3] + CP(C)C[N]C(=O)CCc1ccccc1 | 3.620
C-N: C[N]C(=O)CCc1ccccc1 + [CH2]P(C)C | 3.638
C-C: CN([C]=O)CP(C)C + [CH2]Cc1ccccc1 | 3.780
C-H: CN(CP(C)C)C(=O)C[CH]c1ccccc1 + hydrogen atom, [H] | 3.852
C-H: CN([CH]P(C)C)C(=O)CCc1ccccc1 + hydrogen atom, [H] | 3.865
C-N: C[N]CP(C)C + O=[C]CCc1ccccc1 | 3.917
C-H: [CH2]N(CP(C)C)C(=O)CCc1ccccc1 + hydrogen atom, [H] | 4.081
C-H: CN(CP(C)C)C(=O)[CH]Cc1ccccc1 + hydrogen atom, [H] | 4.110
C-H: [CH2]P(C)CN(C)C(=O)CCc1ccccc1 + hydrogen atom, [H] | 4.260
C-C: [CH2]CC(=O)N(C)CP(C)C + phenyl radical, [c]1ccccc1 | 4.537
C-H: CN(CP(C)C)C(=O)CCc1c[c]ccc1 + hydrogen atom, [H] | 4.879
C-H: CN(CP(C)C)C(=O)CCc1cc[c]cc1 + hydrogen atom, [H] | 4.896
C-H: CN(CP(C)C)C(=O)CCc1[c]cccc1 + hydrogen atom, [H] | 4.917

NCC(=O)C=CCCc1ccccc1:

C-C: [CH2]C=CC(=O)CN + benzyl radical, [CH2]c1ccccc1 | 2.632
C-H: N[CH]C(=O)C=CCCc1ccccc1 + hydrogen atom, [H] | 3.274
C-C: [CH2]N + O=[C]C=CCCc1ccccc1 | 3.338
C-N: amino radical, [NH2] + [CH2]C(=O)C=CCCc1ccccc1 | 3.537
C-H: NCC(=O)C=C[CH]Cc1ccccc1 + hydrogen atom, [H] | 3.619
C-H: NCC(=O)C=CC[CH]c1ccccc1 + hydrogen atom, [H] | 3.844
C-C: NC[C]=O + [CH]=CCCc1ccccc1 | 4.201
N-H: [NH]CC(=O)C=CCCc1ccccc1 + hydrogen atom, [H] | 4.341
C-C: [CH]=CC(=O)CN + [CH2]Cc1ccccc1 | 4.428
C-C: [CH2]CC=CC(=O)CN + phenyl radical, [c]1ccccc1 | 4.496
C-H: NCC(=O)C=[C]CCc1ccccc1 + hydrogen atom, [H] | 4.631
C-H: NCC(=O)[C]=CCCc1ccccc1 + hydrogen atom, [H] | 4.660
C-H: NCC(=O)C=CCCc1[c]cccc1 + hydrogen atom, [H] | 4.876
C-H: NCC(=O)C=CCCc1c[c]ccc1 + hydrogen atom, [H] | 4.880
C-H: NCC(=O)C=CCCc1cc[c]cc1 + hydrogen atom, [H] | 4.897

CN(C)C1CC(C2CC2)CO1:

C-N: C[N]C + [CH]1CC(C2CC2)CO1 | 3.453
C-N: methyl radical, [CH3] + C[N]C1CC(C2CC2)CO1 | 3.466
C-H: CN(C)[C]1CC(C2CC2)CO1 + hydrogen atom, [H] | 4.004
C-H: CN(C)C1CC(C2CC2)[CH]O1 + hydrogen atom, [H] | 4.059
C-H: [CH2]N(C)C1CC(C2CC2)CO1 + hydrogen atom, [H] | 4.069
C-H: CN(C)C1C[C](C2CC2)CO1 + hydrogen atom, [H] | 4.120
C-C: CN(C)C1C[CH]CO1 + [CH]1CC1 | 4.205
C-H: CN(C)C1[CH]C(C2CC2)CO1 + hydrogen atom, [H] | 4.276
C-H: CN(C)C1CC([C]2CC2)CO1 + hydrogen atom, [H] | 4.627
C-H: CN(C)C1CC(C2[CH]C2)CO1 + hydrogen atom, [H] | 4.724

CC(=O)Oc1cc(C(N)=O)on1:

C-O: acetyl radical, C[C]=O + NC(=O)c1cc([O])no1 | 3.455
C-C: methyl radical, [CH3] + NC(=O)c1cc(O[C]=O)no1 | 4.121
C-H: [CH2]C(=O)Oc1cc(C(N)=O)on1 + hydrogen atom, [H] | 4.266
C-O: CC([O])=O + NC(=O)c1c[c]no1 | 4.447
C-N: CC(=O)Oc1cc([C]=O)on1 + amino radical, [NH2] | 4.456
C-C: CC(=O)Oc1c[c]on1 + N[C]=O | 4.627
N-H: CC(=O)Oc1cc(C([NH])=O)on1 + hydrogen atom, [H] | 4.992
C-H: CC(=O)Oc1[c]c(C(N)=O)on1 + hydrogen atom, [H] | 5.328

CNc1ccccc1C=Nc1nc(C=O)cc(CO)n1:

C-N: methyl radical, [CH3] + [NH]c1ccccc1C=Nc1nc(C=O)cc(CO)n1 | 3.397
C-H: CNc1ccccc1C=Nc1nc([CH]O)cc(C=O)n1 + hydrogen atom, [H] | 3.406
C-O: [CH2]c1cc(C=O)nc(N=Cc2ccccc2NC)n1 + hydroxyl radical, [OH] | 3.694
C-H: [CH2]Nc1ccccc1C=Nc1nc(C=O)cc(CO)n1 + hydrogen atom, [H] | 3.913
C-C: CNc1ccccc1C=Nc1n[c]cc(CO)n1 + formyl radical, [CH]=O | 3.982
C-H: CNc1ccccc1C=Nc1nc([C]=O)cc(CO)n1 + hydrogen atom, [H] | 4.053
N-H: C[N]c1ccccc1C=Nc1nc(C=O)cc(CO)n1 + hydrogen atom, [H] | 4.114
C-N: CNc1ccccc1C=[N] + O=Cc1cc(CO)n[c]n1 | 4.182
C-C: CNc1ccccc1C=Nc1n[c]cc(C=O)n1 + [CH2]O | 4.226
C-H: CNc1ccccc1[C]=Nc1nc(C=O)cc(CO)n1 + hydrogen atom, [H] | 4.395
O-H: CNc1ccccc1C=Nc1nc(C=O)cc(C[O])n1 + hydrogen atom, [H] | 4.638
C-N: C[NH] + O=Cc1cc(CO)nc(N=Cc2[c]cccc2)n1 | 4.669
C-H: CNc1c[c]ccc1C=Nc1nc(C=O)cc(CO)n1 + hydrogen atom, [H] | 4.863
C-H: CNc1ccc[c]c1C=Nc1nc(C=O)cc(CO)n1 + hydrogen atom, [H] | 4.895
C-H: CNc1[c]cccc1C=Nc1nc(C=O)cc(CO)n1 + hydrogen atom, [H] | 4.904
C-H: CNc1cc[c]cc1C=Nc1nc(C=O)cc(CO)n1 + hydrogen atom, [H] | 4.962
C-C: CNc1[c]cccc1 + [CH]=Nc1nc(C=O)cc(CO)n1 | 5.070
C-H: CNc1ccccc1C=Nc1nc(C=O)[c]c(CO)n1 + hydrogen atom, [H] | 5.077

O=C1CC(CO)CN1:

C-C: O=C1C[CH]CN1 + [CH2]O | 3.695
C-H: O=C1CC(CO)[CH]N1 + hydrogen atom, [H] | 4.054
C-O: [CH2]C1CNC(=O)C1 + hydroxyl radical, [OH] | 4.108
C-H: O=C1CC([CH]O)CN1 + hydrogen atom, [H] | 4.140
C-H: O=C1[CH]C(CO)CN1 + hydrogen atom, [H] | 4.167
C-H: O=C1C[C](CO)CN1 + hydrogen atom, [H] | 4.237
O-H: [O]CC1CNC(=O)C1 + hydrogen atom, [H] | 4.559
N-H: O=C1CC(CO)C[N]1 + hydrogen atom, [H] | 4.687

C[Si](C)(C)CO[N+](=O)[O-]:

N-O: C[Si](C)(C)C[O] + O=[N+][O-] | 1.475
C-O: [CH2][Si](C)(C)C + [O][N+](=O)[O-] | 3.427
C-Si: C[Si](C)C + [CH2]O[N+](=O)[O-] | 3.880
C-Si: methyl radical, [CH3] + C[Si](C)CO[N+](=O)[O-] | 4.044
C-H: C[Si](C)(C)[CH]O[N+](=O)[O-] + hydrogen atom, [H] | 4.079
C-H: [CH2][Si](C)(C)CO[N+](=O)[O-] + hydrogen atom, [H] | 4.390

O=C(Oc1cnnc2c1CCCCS2)c1cc(C(F)(F)F)co1:

C-O: O=[C]c1cc(C(F)(F)F)co1 + [O]c1cnnc2c1CCCCS2 | 3.444
C-H: O=C(Oc1cnnc2c1[CH]CCCS2)c1cc(C(F)(F)F)co1 + hydrogen atom, [H] | 3.866
C-H: O=C(Oc1cnnc2c1CCC[CH]S2)c1cc(C(F)(F)F)co1 + hydrogen atom, [H] | 3.994
C-H: O=C(Oc1cnnc2c1CC[CH]CS2)c1cc(C(F)(F)F)co1 + hydrogen atom, [H] | 4.237
C-H: O=C(Oc1cnnc2c1C[CH]CCS2)c1cc(C(F)(F)F)co1 + hydrogen atom, [H] | 4.278
C-O: [O]C(=O)c1cc(C(F)(F)F)co1 + [c]1cnnc2c1CCCCS2 | 4.359
C-H: O=C(Oc1[c]nnc2c1CCCCS2)c1cc(C(F)(F)F)co1 + hydrogen atom, [H] | 4.764
C-C: O=[C]Oc1cnnc2c1CCCCS2 + FC(F)(F)c1c[c]oc1 | 4.949
C-C: O=C(Oc1cnnc2c1CCCCS2)c1c[c]co1 + F[C](F)F | 5.030
C-F: O=C(Oc1cnnc2c1CCCCS2)c1cc([C](F)F)co1 + fluorine atom, [F] | 5.254
C-H: O=C(Oc1cnnc2c1CCCCS2)c1cc(C(F)(F)F)[c]o1 + hydrogen atom, [H] | 5.273
C-H: O=C(Oc1cnnc2c1CCCCS2)c1[c]c(C(F)(F)F)co1 + hydrogen atom, [H] | 5.318